Enthalpies of isomers, calculated (isolated molecules, 298.15 K):

**C4H6O4 (±0.18 kcal/mol)**

| isomer | enthalpy above the lowest of these (kcal/mol) |
| --- | --- |
| O=C(O)/C=C/COO | 0.0 |
| O=C(O)/C=C\COO | 0.4 |

**C7H11N (±0.4 kcal/mol)**

| isomer | enthalpy above the lowest of these (kcal/mol) |
| --- | --- |
| C=C[C@@H](C)CCC#N | 1.4 |
| C[C@@H](C#N)CC1CC1 | 8.2 |
| C=CCC(C)(C)C#N | 0.4 |
| C=CC/C=C/C(=C)N | 20.4 |
| C=CC(C)(C)CC#N | 0.0 |
| C=C(C)/C=C/C(=C)N | 12.8 |

**C14H20N6O3 (±0.3 kcal/mol)**

| isomer | enthalpy above the lowest of these (kcal/mol) |
| --- | --- |
| C[C@@]1(N(O)CO[C@@]2(C#N)Cc3nnccc3O2)CCNCNC1 | 1.0 |
| C[C@@]1(N(O)CO[C@]2(C#N)Cc3nnccc3O2)CCNCNC1 | 0.0 |

**C7H11N3O2 (±0.5 kcal/mol)**

| isomer | enthalpy above the lowest of these (kcal/mol) |
| --- | --- |
| CC#C[C@@H](N)C(=O)NCC(N)=O | 0.0 |
| CC(=O)NC[C@@](N)(C#N)[C@H]1CO1 | 9.5 |